# Conformers of CC(C)[C@H]1CCC[C@@H](O)C1 (computed, gas phase, atoms numbered as in the SMILES, hydrogens last, ±0.1 kcal/mol)

conformer: shape, ΔE (kcal/mol)
1: C1-C2-C4-C5 168°; C7-C8-O9-H26 179°; C2 on C4 equatorial; O9 on C8 equatorial, 0.00
2: C1-C2-C4-C5 179°; C7-C8-O9-H26 -56°; C2 on C4 equatorial; O9 on C8 equatorial, 0.00
3: C1-C2-C4-C5 168°; C7-C8-O9-H26 -57°; C2 on C4 equatorial; O9 on C8 equatorial, 0.01
4: C1-C2-C4-C5 56°; C7-C8-O9-H26 -63°, 5.43
5: C1-C2-C4-C5 -69°; C7-C8-O9-H26 173°, 5.69